**Enthalpies of homolysis (computed, isolated molecules, 298.15 K, some bonds left out, ±2 kJ/mol)**

CN(C)C1CCC1c1ccc([N+](=O)[O-])cc1:

bond: radicals formed | enthalpy of homolysis (kJ/mol)
C-N: methyl radical, [CH3] + C[N]C1CCC1c1ccc([N+](=O)[O-])cc1 | 330
C-N: C[N]C + O=[N+]([O-])c1ccc(C2[CH]CC2)cc1 | 351
C-H: CN(C)C1CC[C]1c1ccc([N+](=O)[O-])cc1 + hydrogen atom, [H] | 364
C-H: CN(C)[C]1CCC1c1ccc([N+](=O)[O-])cc1 + hydrogen atom, [H] | 384
C-H: [CH2]N(C)C1CCC1c1ccc([N+](=O)[O-])cc1 + hydrogen atom, [H] | 392
C-H: CN(C)C1C[CH]C1c1ccc([N+](=O)[O-])cc1 + hydrogen atom, [H] | 421
C-H: CN(C)C1[CH]CC1c1ccc([N+](=O)[O-])cc1 + hydrogen atom, [H] | 427
C-C: CN(C)C1[CH]CC1 + O=[N+]([O-])c1cc[c]cc1 | 450
C-H: CN(C)C1CCC1c1[c]cc([N+](=O)[O-])cc1 + hydrogen atom, [H] | 472
C-H: CN(C)C1CCC1c1c[c]c([N+](=O)[O-])cc1 + hydrogen atom, [H] | 483

COC(=O)C1CCC1C:

C-O: methyl radical, [CH3] + CC1CCC1C([O])=O | 365
C-C: COC(=O)C1[CH]CC1 + methyl radical, [CH3] | 383
C-H: COC(=O)[C]1CCC1C + hydrogen atom, [H] | 392
C-C: CO[C]=O + CC1[CH]CC1 | 399
C-H: COC(=O)C1CC[C]1C + hydrogen atom, [H] | 412
C-H: [CH2]OC(=O)C1CCC1C + hydrogen atom, [H] | 415
C-O: methoxy radical, C[O] + CC1CCC1[C]=O | 419
C-H: [CH2]C1CCC1C(=O)OC + hydrogen atom, [H] | 422
C-H: COC(=O)C1[CH]CC1C + hydrogen atom, [H] | 423
C-H: COC(=O)C1C[CH]C1C + hydrogen atom, [H] | 423

COC(=O)C1CCC1CO:

C-O: methyl radical, [CH3] + [O]C(=O)C1CCC1CO | 371
C-C: COC(=O)C1[CH]CC1 + [CH2]O | 376
C-H: COC(=O)[C]1CCC1CO + hydrogen atom, [H] | 384
C-H: COC(=O)C1CCC1[CH]O + hydrogen atom, [H] | 392
C-O: [CH2]C1CCC1C(=O)OC + hydroxyl radical, [OH] | 397
C-C: CO[C]=O + OCC1[CH]CC1 | 404
C-H: COC(=O)C1CC[C]1CO + hydrogen atom, [H] | 414
C-H: [CH2]OC(=O)C1CCC1CO + hydrogen atom, [H] | 418
C-O: methoxy radical, C[O] + O=[C]C1CCC1CO | 423
C-H: COC(=O)C1C[CH]C1CO + hydrogen atom, [H] | 424
C-H: COC(=O)C1[CH]CC1CO + hydrogen atom, [H] | 425
O-H: COC(=O)C1CCC1C[O] + hydrogen atom, [H] | 443